Molecules relaxed and distorted: computed positions (pm); atoms in the order of the SMILES, hydrogens last

# CC(=O)CNC(=S)NC(C)(C)C

Relaxed:
atom	x (pm)	y (pm)	z (pm)
C1	114.3	303.4	-312.6
C2	97.3	204.9	-200.6
O3	191.2	156.6	-140.9
C4	-44.9	166.9	-166.2
N5	-43.0	66.7	-64.1
C6	-154.3	11.1	-13.2
S7	-307.3	55.0	-65.8
N8	-139.4	-82.9	82.9
C9	-18.8	-141.0	143.4
C10	-70.7	-245.3	242.0
C11	68.3	-211.9	39.4
C12	61.5	-36.4	220.8
H13	217.3	337.6	-316.4
H14	88.8	254.8	-406.8
H15	46.6	387.8	-300.3
H16	-96.3	131.5	-256.1
H17	-99.2	256.2	-134.1
H18	48.8	42.1	-31.3
H19	-228.2	-118.5	114.0
H20	-128.3	-321.9	190.1
H21	-134.3	-198.6	317.3
H22	12.7	-293.5	292.6
H23	8.8	-284.0	-16.4
H24	149.0	-264.8	89.9
H25	113.9	-143.5	-32.0
H26	-1.8	11.6	295.3
H27	144.6	-85.1	271.9
H28	103.4	41.2	157.1

74 zJ higher:
atom	x (pm)	y (pm)	z (pm)
C1	113.0	305.0	-313.9
C2	98.5	202.5	-198.3
O3	188.9	156.6	-140.3
C4	-44.7	165.4	-166.3
N5	-40.8	65.3	-62.7
C6	-156.6	16.2	-14.3
S7	-308.2	58.5	-66.0
N8	-139.4	-83.0	84.6
C9	-16.5	-143.5	145.9
C10	-73.1	-244.0	243.2
C11	67.9	-213.0	41.5
C12	59.3	-37.4	219.7
H13	220.0	338.2	-315.1
H14	87.7	254.0	-407.5
H15	46.5	385.9	-302.3
H16	-95.1	131.9	-259.2
H17	-100.5	254.0	-131.8
H18	49.6	39.8	-33.2
H19	-229.5	-118.0	110.2
H20	-131.1	-325.0	187.2
H21	-135.2	-197.0	318.9
H22	13.5	-295.1	293.1
H23	9.2	-287.3	-16.3
H24	148.8	-262.7	89.7
H25	113.8	-143.7	-33.0
H26	-0.1	8.9	295.8
H27	144.4	-82.3	272.7
H28	103.5	39.7	156.4

# C=C[C@H](S/C=C/C(F)F)C(=O)OC

57 zJ higher:
atom	x (pm)	y (pm)	z (pm)
C1	-50.6	-141.2	262.9
C2	60.9	-132.2	190.7
C3	109.9	-9.1	123.3
S4	-6.8	129.7	114.3
C5	-122.5	60.2	5.5
C6	-227.2	128.1	-40.4
C7	-325.4	62.2	-131.0
F8	-331.2	129.3	-253.9
F9	-449.1	70.1	-78.1
C10	165.9	-32.2	-12.3
O11	123.1	-117.5	-87.7
O12	269.6	50.2	-44.0
C13	314.3	34.3	-177.2
H14	-72.6	-233.0	304.4
H15	-117.3	-57.8	274.9
H16	130.3	-213.0	184.1
H17	198.1	40.9	181.5
H18	-107.7	-44.7	-16.8
H19	-249.8	228.7	-15.1
H20	-304.2	-43.4	-149.3
H21	236.5	53.4	-246.5
H22	395.3	103.5	-185.9
H23	354.2	-71.3	-196.1

Relaxed:
atom	x (pm)	y (pm)	z (pm)
C1	-48.2	-142.3	261.1
C2	64.1	-130.4	190.9
C3	114.2	-4.8	125.2
S4	-5.4	131.5	114.1
C5	-124.1	60.5	7.6
C6	-228.8	128.2	-40.1
C7	-326.3	62.2	-129.9
F8	-332.0	127.1	-249.8
F9	-452.0	69.1	-77.6
C10	167.1	-33.0	-14.0
O11	120.5	-115.5	-88.3
O12	269.5	47.0	-44.6
C13	317.1	33.5	-179.2
H14	-73.9	-236.5	307.2
H15	-116.1	-59.3	274.1
H16	129.2	-216.2	178.7
H17	195.5	38.9	183.6
H18	-108.1	-43.5	-18.3
H19	-246.9	232.4	-17.0
H20	-303.1	-42.5	-149.1
H21	237.0	55.2	-249.4
H22	397.4	105.5	-188.9
H23	353.4	-67.5	-196.4

# CC(=N)c1ccc(C#N)cc1

Relaxed:
atom	x (pm)	y (pm)	z (pm)
C1	-236.5	43.3	149.8
C2	-187.8	28.0	8.3
N3	-263.5	33.8	-94.6
C4	-42.3	5.2	-13.7
C5	46.9	-4.8	93.1
C6	182.4	-25.9	70.7
C7	229.6	-37.2	-59.9
C8	369.4	-58.9	-83.6
N9	482.2	-76.2	-102.8
C10	141.1	-27.4	-167.7
C11	6.4	-6.4	-144.4
H12	-187.8	127.7	198.5
H13	-214.1	-45.8	208.5
H14	-344.0	59.6	150.9
H15	-360.0	49.7	-66.6
H16	11.7	3.8	194.8
H17	251.2	-33.8	153.5
H18	178.8	-36.2	-268.5
H19	-63.5	1.6	-226.2

112 zJ higher:
atom	x (pm)	y (pm)	z (pm)
C1	-236.5	43.3	149.8
C2	-187.8	28.0	8.3
N3	-263.5	33.8	-94.6
C4	-42.3	5.2	-13.7
C5	46.9	-4.8	93.1
C6	190.6	-27.0	80.7
C7	229.6	-37.2	-59.9
C8	369.4	-58.9	-83.6
N9	482.2	-76.2	-102.8
C10	141.1	-27.4	-167.7
C11	6.4	-6.4	-144.4
H12	-187.8	127.7	198.5
H13	-214.1	-45.8	208.5
H14	-344.0	59.6	150.9
H15	-360.0	49.7	-66.6
H16	11.7	3.8	194.8
H17	251.2	-33.8	153.5
H18	178.8	-36.2	-268.5
H19	-63.5	1.6	-226.2

# N[C@H](C(=O)NCOc1ccccc1)c1cccs1

1039 zJ higher:
atom	x (pm)	y (pm)	z (pm)
N1	228.0	38.3	-211.0
C2	123.5	133.0	-183.9
C3	141.2	161.2	-33.0
O4	246.6	167.8	31.6
N5	11.5	190.6	31.7
C6	2.5	199.2	178.0
O7	-83.8	117.4	219.6
C8	-46.7	-29.8	211.8
C9	-146.2	-108.6	234.0
C10	-116.7	-259.1	216.8
C11	15.6	-303.7	202.9
C12	124.7	-207.8	189.2
C13	78.3	-71.1	196.4
C14	-9.1	49.3	-213.9
C15	-125.2	114.0	-270.5
C16	-225.9	5.8	-272.8
C17	-183.6	-104.0	-236.5
S18	-19.0	-109.8	-188.0
H19	314.7	83.4	-146.7
H20	264.4	42.5	-313.4
H21	131.3	222.6	-224.8
H22	-67.8	176.2	-33.0
H23	93.2	195.3	219.6
H24	-37.0	300.6	191.9
H25	-242.9	-80.8	253.0
H26	-195.3	-334.4	237.5
H27	32.6	-415.9	200.7
H28	209.9	-218.8	174.5
H29	156.4	23.2	173.6
H30	-119.1	213.6	-294.6
H31	-320.8	39.0	-310.1
H32	-243.4	-186.7	-238.7

Relaxed:
atom	x (pm)	y (pm)	z (pm)
N1	241.0	43.3	-207.2
C2	125.8	126.9	-178.7
C3	133.0	162.2	-29.0
O4	240.4	169.4	28.1
N5	14.2	188.5	30.6
C6	0.0	202.2	173.0
O7	-86.0	103.1	225.0
C8	-46.2	-28.1	215.7
C9	-147.5	-122.2	232.0
C10	-117.4	-257.5	226.2
C11	13.3	-299.7	203.2
C12	113.3	-205.0	186.8
C13	84.9	-68.6	193.0
C14	-1.5	57.3	-215.8
C15	-116.0	112.2	-267.2
C16	-221.6	17.8	-279.4
C17	-184.2	-106.5	-236.7
S18	-21.8	-110.1	-182.6
H19	320.5	77.9	-155.1
H20	262.5	44.4	-306.0
H21	126.7	223.6	-230.9
H22	-69.4	170.1	-22.5
H23	99.7	199.3	216.8
H24	-49.0	295.8	198.4
H25	-248.4	-87.6	249.0
H26	-196.5	-330.1	239.1
H27	36.5	-405.0	198.0
H28	215.1	-236.1	168.1
H29	164.6	2.8	178.7
H30	-123.6	216.2	-295.6
H31	-319.4	40.5	-318.8
H32	-242.9	-196.7	-236.4